Heats of reaction (computed, gas phase, 298.15 K, ±3 kJ/mol)

reaction                                            type                                                         reaction enthalpy (kJ/mol)  Gibbs energy of reaction (kJ/mol)  log10 K
CCOC(=O)C(N)C(Br)CBr -> C=CC(N)C(=O)OCC + BrBr      reverse of the addition of bromine to the C=C bond           123                         72                                 -12.6
CCOC(=O)C(N)C1CC=CCC1 -> C=CC(N)C(=O)OCC + C=CC=C   reverse of the Diels-Alder reaction with 1,3-butadiene       170                         108                                -18.9
CCOC(=O)C(N)CCO -> C=CC(N)C(=O)OCC + O              reverse of the addition of water to the C=C bond             48                          -4                                 0.7
C=CC(N)(Cl)C(=O)OCC + Cl -> C=CC(N)C(=O)OCC + ClCl  reverse of the chlorination of a saturated carbon            136                         131                                -22.9
CC(N)C(=O)OCCCO -> C=CCOC(=O)C(C)N + O              reverse of the addition of water to the C=C bond             40                          -8                                 1.4
C=CCOC(=O)C(C)(N)Cl + Cl -> C=CCOC(=O)C(C)N + ClCl  reverse of the chlorination of a saturated carbon            138                         133                                -23.3
CC(N)C(=O)OCC1CC=CCC1 -> C=CCOC(=O)C(C)N + C=CC=C   reverse of the Diels-Alder reaction with 1,3-butadiene       172                         109                                -19.2
CCCOC(=O)C(C)N -> C=CCOC(=O)C(C)N + [H][H]          reverse of the hydrogenation of the C=C bond                 133                         97                                 -17.0
NC(O)C(=O)OCCCBr -> C=CCOC(=O)C(N)O + Br            reverse of the addition of hydrogen bromide to the C=C bond  75                          30                                 -5.3
C=CC + COC(=O)C(N)O -> C=CCOC(=O)C(N)O + C          reverse of the exchange of groups with methane               -15                         -6                                 1.0
C=CC(Cl)OC(=O)C(N)O + Cl -> C=CCOC(=O)C(N)O + ClCl  reverse of the chlorination of a saturated carbon            121                         119                                -20.8
C=CCO + NC(O)C(=O)O -> C=CCOC(=O)C(N)O + O          reverse of the hydrolysis of the C(=O)-O bond                -13                         -9                                 1.6
CC(N)C(=O)OC(Cl)Br + Cl -> CC(N)C(=O)OCBr + ClCl    reverse of the chlorination of a saturated carbon            103                         101                                -17.7
NC(CCl)C(=O)OCBr + Cl -> CC(N)C(=O)OCBr + ClCl      reverse of the chlorination of a saturated carbon            109                         106                                -18.7
CC(N)C(=O)OCCl + Br -> CC(N)C(=O)OCBr + Cl          reverse of the exchange of bromine for chlorine              -6                          -6                                 1.0
CC(N)C(=O)O + OCBr -> CC(N)C(=O)OCBr + O            reverse of the hydrolysis of the C(=O)-O bond                -5                          2                                  -0.3